Electron affinities of radicals, calculated (isolated molecules, 298.15 K, ±0.5 kcal/mol)

| radical | anion | electron affinity (kcal/mol) |
| --- | --- | --- |
| CN(C)C[C](CC(=O)O)C(=O)O | CN(C)C[C-](CC(=O)O)C(=O)O | 54.8 |
| CN(C)CC([CH]C(=O)O)C(=O)O | CN(C)CC([CH-]C(=O)O)C(=O)O | 49.9 |
| CN(C)CC(CC([O])=O)C(=O)O | CN(C)CC(CC(=O)[O-])C(=O)O | 99.4 |
| CN(C)CC(CC(=O)O)C([O])=O | CN(C)CC(CC(=O)O)C(=O)[O-] | 78.8 |
| CN(C)C[C](F)C(=O)O | CN(C)C[C-](F)C(=O)O | 42.2 |
| CN(C)CC(F)C([O])=O | CN(C)CC(F)C(=O)[O-] | 81.6 |
| CN(C)C[CH]C(=O)O | CN(C)C[CH-]C(=O)O | 43.2 |
| CN(C)CCC([O])=O | CN(C)CCC(=O)[O-] | 74.1 |
| COC(=O)[CH]C(C(=O)O)S(C)(=O)=O | COC(=O)[CH-]C(C(=O)O)S(C)(=O)=O | 67.4 |
| COC(=O)C[C](C(=O)O)S(C)(=O)=O | COC(=O)C[C-](C(=O)O)S(C)(=O)=O | 75.4 |
| COC(=O)CC(C([O])=O)S(C)(=O)=O | COC(=O)CC(C(=O)[O-])S(C)(=O)=O | 99.5 |
| [CH2]S(=O)(=O)C(CC(=O)OC)C(=O)O | [CH2-]S(=O)(=O)C(CC(=O)OC)C(=O)O | 71.5 |
| COC(=O)[CH]C(C)C(=O)O | COC(=O)[CH-]C(C)C(=O)O | 58.3 |
| COC(=O)C[C](C)C(=O)O | COC(=O)C[C-](C)C(=O)O | 40.8 |
| COC(=O)CC(C)C([O])=O | COC(=O)CC(C)C(=O)[O-] | 83.0 |
| CO[C](CC(C)=O)C(=O)O | CO[C-](CC(C)=O)C(=O)O | 41.1 |
| COC(CC(C)=O)C([O])=O | COC(CC(C)=O)C(=O)[O-] | 90.4 |
| CO[C](CC(F)(F)F)C(=O)O | CO[C-](CC(F)(F)F)C(=O)O | 42.0 |
| CO[C](CC=O)C(=O)O | CO[C-](CC=O)C(=O)O | 41.2 |
| COC([CH]C=O)C(=O)O | COC([CH-]C=O)C(=O)O | 61.3 |
| COC(CC=O)C([O])=O | COC(CC=O)C(=O)[O-] | 89.5 |
| CO[C](CCN)C(=O)O | CO[C-](CCN)C(=O)O | 35.0 |
| COC(CCN)C([O])=O | COC(CCN)C(=O)[O-] | 87.9 |
| COC[C](N)C(=O)O | COC[C-](N)C(=O)O | 31.2 |
| COCC(N)C([O])=O | COCC(N)C(=O)[O-] | 83.4 |
| COCC[C](B(O)O)C(=O)O | COCC[C-](B(O)O)C(=O)O | 58.7 |
| COCCC(B([O])O)C(=O)O | COCCC(B([O-])O)C(=O)O | 96.8 |
| COCCC(B(O)O)C([O])=O | COCCC(B(O)O)C(=O)[O-] | 92.3 |
| COc1ccc(C[C](C#N)C(=O)O)cc1 | COc1ccc(C[C-](C#N)C(=O)O)cc1 | 65.1 |
| COc1ccc(CC(C#N)C([O])=O)cc1 | COc1ccc(CC(C#N)C(=O)[O-])cc1 | 96.7 |